Calculated vibrations (gas phase, harmonic)

**CO/C(CC1CC1)=N/CC1CC1, C10H17NO**

Vibrational wavenumbers, cm⁻¹: 17, 50, 63, 93, 106, 118, 188, 201, 226, 285, 294, 341, 347, 375, 471, 540, 612, 704, 778, 783, 806, 814, 815, 846, 864, 881, 913, 957, 995, 1009, 1049, 1051, 1054, 1059, 1075, 1083, 1084, 1133, 1139, 1143, 1158, 1184, 1202, 1205, 1225, 1226, 1237, 1253, 1284, 1314, 1344, 1403, 1413, 1420, 1457, 1474, 1476, 1485, 1490, 1492, 1508, 1514, 1520, 1734, 2990, 3029, 3052, 3059, 3110, 3129, 3144, 3147, 3149, 3151, 3160, 3161, 3164, 3230, 3236, 3244, 3247
Zero-point energy: 674.6 kJ/mol
Entropy at 298.15 K (vibrations below 60 cm^-1 counted as 60): 476.1 J/(mol K)
Rotational constants (GHz): 1.492, 0.506, 0.422

**CO/C(CC1CC1)=N\CC1CC1, C10H17NO**

Vibrational wavenumbers, cm⁻¹: 27, 68, 77, 94, 131, 141, 151, 208, 225, 270, 296, 343, 388, 428, 447, 542, 602, 732, 778, 783, 801, 809, 813, 816, 843, 877, 879, 976, 997, 1014, 1047, 1050, 1056, 1060, 1082, 1089, 1113, 1139, 1140, 1143, 1148, 1180, 1182, 1205, 1208, 1230, 1237, 1250, 1271, 1297, 1357, 1394, 1408, 1416, 1457, 1473, 1480, 1484, 1496, 1513, 1513, 1518, 1522, 1735, 3005, 3041, 3042, 3068, 3119, 3120, 3141, 3145, 3146, 3147, 3156, 3160, 3162, 3228, 3234, 3242, 3245
Zero-point energy: 675.0 kJ/mol
Entropy at 298.15 K (vibrations below 60 cm^-1 counted as 60): 470.1 J/(mol K)
Rotational constants (GHz): 1.420, 0.578, 0.472